**Computed geometry and vibrations of C[C@H]1C[C@H](C(F)(F)F)CCC1=O, C8H11F3O (isolated molecules, Å, at the energy minimum)**

Frequencies (harmonic, cm-1): 57, 65, 120, 154, 172, 223, 231, 272, 309, 346, 386, 426, 462, 501, 559, 576, 590, 672, 721, 743, 818, 889, 900, 911, 956, 998, 1029, 1043, 1072, 1125, 1149, 1156, 1181, 1198, 1230, 1279, 1286, 1306, 1312, 1340, 1356, 1366, 1377, 1392, 1414, 1432, 1476, 1497, 1507, 1512, 1517, 1773, 3034, 3042, 3044, 3048, 3060, 3080, 3098, 3110, 3119, 3125, 3126
Zero-point energy: 116.2 kcal/mol
Entropy at 298.15 K (vibrations below 60 cm^-1 counted as 60): 437.1 J/(mol K)
Rotational constants (GHz): 1.759, 0.572, 0.513

23
C[C@H]1C[C@H](C(F)(F)F)CCC1=O C8H11F3O
C -0.976 0.285 -2.127
C -0.268 -0.800 -1.311
C 0.987 -0.272 -0.607
C 0.647 0.643 0.568
C 1.905 1.171 1.214
F 1.627 2.003 2.227
F 2.671 0.191 1.711
F 2.658 1.855 0.343
C -0.224 -0.092 1.584
C -1.517 -0.575 0.927
C -1.240 -1.400 -0.311
O -1.774 -2.470 -0.503
H -0.295 0.689 -2.874
H -1.318 1.111 -1.504
H -1.843 -0.128 -2.641
H 0.015 -1.608 -1.984
H 1.571 -1.114 -0.229
H 1.610 0.255 -1.331
H 0.119 1.531 0.212
H -0.455 0.555 2.429
H 0.331 -0.948 1.972
H -2.114 0.291 0.625
H -2.118 -1.173 1.608